Conformers of CC(=O)N[C@H]1C[C@H](C(N)=O)[C@@H](CO)N1 (calculated, isolated molecules, atoms numbered as in the SMILES, hydrogens last, from a machine-learned potential, ±0.4 kJ/mol)

conformer	shape	relative energy (kJ/mol)
1	C1-C2-N4-C5 -176°; C2-N4-C5-C6 -62°; C6-C7-C8-N9 144°; C7-C8-N9-H23 180°; C7-C11-C12-O13 48°; hydrogen bond O13-H···O3 1.84 Å	0.0
2	C1-C2-N4-C5 177°; C2-N4-C5-C6 177°; C6-C7-C8-N9 174°; C7-C8-N9-H23 13°; C7-C11-C12-O13 -65°; hydrogen bond N9-H···O13 2.06 Å	0.0
3	C1-C2-N4-C5 -179°; C2-N4-C5-C6 -82°; C6-C7-C8-N9 162°; C7-C8-N9-H23 173°; C7-C11-C12-O13 31°; hydrogen bond N9-H···O13 2.29 Å; hydrogen bond O13-H···O3 1.87 Å	5.9
4	C1-C2-N4-C5 170°; C2-N4-C5-C6 74°; C6-C7-C8-N9 110°; C7-C8-N9-H23 -5°; C7-C11-C12-O13 174°	7.0
5	C1-C2-N4-C5 -179°; C2-N4-C5-C6 82°; C6-C7-C8-N9 -13°; C7-C8-N9-H23 0°; C7-C11-C12-O13 -73°; hydrogen bond O13-H···O10 1.96 Å	10.1